**Calculated reaction enthalpies from bond strengths (isolated molecules, 298.15 K, bond dissociation enthalpies in kcal/mol, ±0.6 kcal/mol)**

CC(=O)Nc1ccc2c(S)c[nH]c2c1 + N → CC(N)=O + Nc1ccc2c(S)c[nH]c2c1; broken C-N in CC(=O)Nc1ccc2c(S)c[nH]c2c1 81.6, N-H in N 107.2; formed C-N in CC(N)=O 98.0, N-H in Nc1ccc2c(S)c[nH]c2c1 88.0; ΔH 188.8 - 186.0 = 2.8 kcal/mol